Tautomers, computed (isolated molecules, 298.15 K, ±1.5 kJ/mol)

| tautomer A | tautomer B | ΔH (A to B) (kJ/mol) | ΔG (A to B) (kJ/mol) | B at equilibrium (%) |
| --- | --- | --- | --- | --- |
| CS(=O)C=C(O)CO | CS(=O)CC(=O)CO | -32 | -31 | >99 |
| CS(=O)CC(O)=CO | CS(=O)CC(=O)CO | -22 | -23 | >99 |
| CS(=O)CC(O)C=O | CS(=O)CC(=O)CO | -19 | -17 | >99 |
| CS(=O)C=C(O)Cl | CS(=O)CC(=O)Cl | -38 | -42 | >99 |
| CS(=O)C=C(N)O | CS(=O)CC(N)=O | -67 | -69 | >99 |
| CS(=O)CC(=N)O | CS(=O)CC(N)=O | -50 | -52 | >99 |